Conformers (computed, isolated molecules, atoms numbered as in the SMILES, hydrogens last, ±0.4 kJ/mol):

CC(C)(C)C/C=N/CC1CC1

| conformer | shape | ΔE (kJ/mol) |
| --- | --- | --- |
| 1 | C1-C2-C5-C6 -57°; C2-C5-C6-N7 -103°; C6-N7-C8-C9 -111°; N7-C8-C9-C10 83° | 0.0 |
| 2 | C1-C2-C5-C6 61°; C2-C5-C6-N7 -112°; C6-N7-C8-C9 117°; N7-C8-C9-C10 -155° | 2.0 |
| 3 | C1-C2-C5-C6 59°; C2-C5-C6-N7 -119°; C6-N7-C8-C9 -130°; N7-C8-C9-C10 35° | 2.6 |
| 4 | C1-C2-C5-C6 -175°; C2-C5-C6-N7 -103°; C6-N7-C8-C9 -113°; N7-C8-C9-C10 -148° | 3.1 |
| 5 | C1-C2-C5-C6 61°; C2-C5-C6-N7 109°; C6-N7-C8-C9 -128°; N7-C8-C9-C10 -35° | 3.6 |

CC(C)(C)C/C=N\CC1CC1

| conformer | shape | ΔE (kJ/mol) |
| --- | --- | --- |
| 1 | C1-C2-C5-C6 -177°; C2-C5-C6-N7 -111°; C6-N7-C8-C9 177°; N7-C8-C9-C10 -36° | 0.0 |
| 2 | C1-C2-C5-C6 -175°; C2-C5-C6-N7 -102°; C6-N7-C8-C9 -115°; N7-C8-C9-C10 157° | 0.1 |
| 3 | C1-C2-C5-C6 -56°; C2-C5-C6-N7 -109°; C6-N7-C8-C9 -91°; N7-C8-C9-C10 -80° | 1.9 |
| 4 | C1-C2-C5-C6 -178°; C2-C5-C6-N7 -112°; C6-N7-C8-C9 178°; N7-C8-C9-C10 153° | 2.8 |
| 5 | C1-C2-C5-C6 63°; C2-C5-C6-N7 131°; C6-N7-C8-C9 -89°; N7-C8-C9-C10 -75° | 3.8 |